**Calculated geometry of Cc1ccc(/C=C\[C@@H](C=O)CF)cc1, C12H13FO (gas phase, Å, at the energy minimum)**

27
Cc1ccc(/C=C\[C@@H](C=O)CF)cc1 C12H13FO
C -1.12 0.41 4.18
C -0.97 -0.00 2.74
C -0.88 -1.35 2.39
C -0.77 -1.73 1.06
C -0.73 -0.78 0.04
C -0.61 -1.22 -1.36
C 0.20 -0.72 -2.30
C 1.24 0.35 -2.11
C 2.59 -0.24 -2.45
O 3.30 0.16 -3.33
C 0.98 1.57 -2.96
F -0.20 2.18 -2.55
C -0.84 0.57 0.39
C -0.95 0.95 1.72
H -0.98 1.48 4.30
H -0.38 -0.10 4.81
H -2.11 0.15 4.56
H -0.90 -2.11 3.17
H -0.71 -2.79 0.81
H -1.25 -2.05 -1.65
H 0.16 -1.15 -3.29
H 1.27 0.64 -1.06
H 2.89 -1.11 -1.82
H 0.88 1.31 -4.01
H 1.79 2.30 -2.86
H -0.85 1.32 -0.39
H -1.04 2.00 1.97

Rotational constants (GHz): 1.295, 0.333, 0.311